Computed reaction thermochemistry (gas phase, 298.15 K, machine-learned potential, ±1 kcal/mol)

reaction	type	ΔH (kcal/mol)	Gibbs energy of reaction (kcal/mol)
CC(C)C1NCC(S)(C=O)c2cnnnc21 + CO (methanol) ⇌ COC(O)C1(S)CNC(C(C)C)c2nnncc21	addition of methanol to the carbonyl group	-13.4	-0.1
CC(C)C1NCC(S)(C=O)c2cnnnc21 + O[N+](=O)[O-] (nitric acid) ⇌ CC(C)C1NCC(S)(C=O)c2c1nnnc2[N+](=O)[O-] + O (water)	nitration of the aromatic ring with nitric acid	-21.0	-19.0